**Calculated acidities (isolated molecules, 298.15 K, machine-learned potential, ±0.02 eV)**

NCc1ccnc(F)n1:

ion formed	atom	deprotonation enthalpy (eV)
[NH-]Cc1ccnc(F)n1	N	16.402

NCc1ccnc(N)n1:

ion formed	atom	deprotonation enthalpy (eV)
[NH-]c1nccc(CN)n1	N	15.547
[NH-]Cc1ccnc(N)n1	N	16.726